Geometry (computed, isolated molecules, Å, at the energy minimum):

**C=C(/C=C/C#N)CC, C7H9N**

17
C7H9N
H 2.277 -1.543 0.778
C 0.927 -0.402 -0.478
C -0.020 0.115 0.570
H 1.008 0.349 -1.269
C 0.310 0.254 1.864
H -1.236 0.036 -1.914
H -2.029 0.856 0.935
C -1.841 0.398 -1.096
N -4.263 1.084 -1.690
H 2.933 -1.115 -0.798
H 0.474 -1.279 -0.947
H 1.289 -0.001 2.238
C -1.369 0.486 0.160
H 2.812 0.108 0.463
C 2.317 -0.757 0.025
C -3.179 0.778 -1.416
H -0.411 0.633 2.576

Rotational constants (GHz): 5.805, 0.884, 0.774

**C=C(/C=C\C#N)CC, C7H9N**

17
C7H9N
H -1.179 2.779 -0.151
H -1.927 1.625 0.948
H 0.623 1.193 -0.694
H 0.879 -2.370 0.635
H -0.709 0.313 2.446
C 1.067 -1.735 -1.314
C -0.236 -0.487 1.897
N 0.837 -0.119 -3.319
C -0.977 1.948 0.522
H -0.926 0.515 -1.077
C 0.680 -1.545 -0.039
C 0.923 -0.815 -2.397
H 1.538 -2.669 -1.583
C 0.032 -0.393 0.584
H -0.350 2.318 1.332
C -0.297 0.822 -0.239
H 0.023 -1.380 2.448

Rotational constants (GHz): 3.133, 1.469, 1.013